**Conformers, computed (gas phase, atoms numbered as in the SMILES, hydrogens last, ±0.004 eV)**

NC[C@@H]1CC[C@@H]2CCSC[C@@H]2[C@@H]1Cl

conformer: shape | ΔE (eV)
1: H14-N1-C2-C3 169°; N1-C2-C3-C4 -68°; C2 on C3 equatorial; C7 on C6 axial; C10 on C11 equatorial; Cl13 on C12 axial; C5 on C6 equatorial; C12 on C11 axial | 0.000
2: H14-N1-C2-C3 162°; N1-C2-C3-C4 176° | 0.005
3: H14-N1-C2-C3 -72°; N1-C2-C3-C4 32°; C2 on C3 axial; C7 on C6 equatorial; C10 on C11 axial; Cl13 on C12 equatorial; C5 on C6 axial; C12 on C11 equatorial | 0.011
4: H14-N1-C2-C3 -53°; N1-C2-C3-C4 -67°; C2 on C3 equatorial; C7 on C6 axial; C10 on C11 equatorial; Cl13 on C12 axial; C5 on C6 equatorial; C12 on C11 axial | 0.026
5: H14-N1-C2-C3 170°; N1-C2-C3-C4 -67° | 0.054

NC(=O)[C@@H]1C(=O)N[C@H]1C=O

1: H11-N1-C2-O3 -4°; N1-C2-C4-C5 -45°; N7-C8-C9-O10 -6° | 0.000
2: H11-N1-C2-O3 -164°; N1-C2-C4-C5 -51°; N7-C8-C9-O10 120° | 0.093

16
NC(=O)[C@@H]1C(=O)N[C@H]1C=O conformer 1, 0.000 eV
N -0.3480 -1.7687 1.8573
C -0.5840 -0.4928 1.4784
O -0.9399 0.3973 2.2250
C -0.3983 -0.2647 -0.0057
C 0.8567 -0.8875 -0.6436
O 1.2657 -2.0133 -0.7589
N 1.3433 0.3409 -0.9761
C 0.2167 1.0921 -0.4332
C -0.5835 1.8676 -1.4410
O -0.2682 1.9679 -2.6000
H -0.4071 -1.9916 2.8343
H 0.1100 -2.4056 1.2258
H -1.3099 -0.5331 -0.5390
H 2.0818 0.6160 -1.6018
H 0.4576 1.7259 0.4218
H -1.4927 2.3495 -1.0433

16
NC(=O)[C@@H]1C(=O)N[C@H]1C=O conformer 2, 0.093 eV
N -2.2422 -1.1094 -0.6796
C -1.0198 -0.6929 -1.0873
O -0.6987 -0.5298 -2.2469
C -0.0480 -0.4809 0.0549
C -0.5827 0.4028 1.1934
O -1.5491 0.3706 1.9082
N 0.4326 1.3074 1.0239
C 1.0075 0.6141 -0.1470
C 2.4426 0.2090 0.0863
O 2.8283 -0.9306 0.0475
H -2.5098 -0.9839 0.2833
H -2.9584 -1.1968 -1.3780
H 0.3658 -1.4342 0.3794
H 0.4959 2.2635 1.3326
H 0.9021 1.1529 -1.0897
H 3.1340 1.0383 0.3190

CN[C@@]12CCC[C@@]1(C(N)=O)C[C@H](CO)C[C@](NO)(OC)N2

1: C1-N2-C3-C4 56°; C6-C7-C8-N9 92°; C7-C8-N9-H32 177°; C11-C12-C13-O14 -64°; C12-C13-O14-H39 178°; hydrogen bond N9-H···O14 2.05 Å; hydrogen bond O18-H···O19 2.14 Å; hydrogen bond N21-H···O10 2.23 Å | 0.000
2: C1-N2-C3-C4 55°; C6-C7-C8-N9 78°; C7-C8-N9-H32 -167°; C11-C12-C13-O14 163°; C12-C13-O14-H39 170°; hydrogen bond N21-H···O10 2.13 Å | 0.127
3: C1-N2-C3-C4 46°; C6-C7-C8-N9 -113°; C7-C8-N9-H32 -173°; C11-C12-C13-O14 169°; C12-C13-O14-H39 175°; hydrogen bond N9-H···N21 1.96 Å; hydrogen bond N17-H···N2 2.15 Å | 0.143
4: C1-N2-C3-C4 55°; C6-C7-C8-N9 77°; C7-C8-N9-H32 -27°; C11-C12-C13-O14 -73°; C12-C13-O14-H39 32°; hydrogen bond N21-H···O10 2.29 Å | 0.231
5: C1-N2-C3-C4 46°; C6-C7-C8-N9 96°; C7-C8-N9-H32 178°; C11-C12-C13-O14 -65°; C12-C13-O14-H39 177°; hydrogen bond N9-H···O14 1.99 Å; hydrogen bond O18-H···N2 1.82 Å | 0.243

CN[C@@]12CCC[C@]1(C(N)=O)C[C@H](CO)C[C@@](NO)(OC)N2

1: C1-N2-C3-C4 52°; C6-C7-C8-N9 -115°; C7-C8-N9-H32 -180°; C11-C12-C13-O14 64°; C12-C13-O14-H39 -170°; hydrogen bond N2-H···O10 2.02 Å; hydrogen bond N9-H···O14 1.97 Å; hydrogen bond O18-H···O19 2.02 Å; hydrogen bond N21-H···O18 2.25 Å | 0.000
2: C1-N2-C3-C4 49°; C6-C7-C8-N9 160°; C7-C8-N9-H32 -23°; C11-C12-C13-O14 57°; C12-C13-O14-H39 64°; hydrogen bond N2-H···O19 2.22 Å; hydrogen bond N9-H···N2 1.91 Å | 0.037
3: C1-N2-C3-C4 52°; C6-C7-C8-N9 157°; C7-C8-N9-H32 -178°; C11-C12-C13-O14 176°; C12-C13-O14-H39 -68°; hydrogen bond N2-H···O19 2.04 Å; hydrogen bond N9-H···N2 1.89 Å | 0.060
4: C1-N2-C3-C4 61°; C6-C7-C8-N9 152°; C7-C8-N9-H32 21°; C11-C12-C13-O14 -65°; C12-C13-O14-H39 77°; hydrogen bond N9-H···O19 1.96 Å | 0.086
5: C1-N2-C3-C4 63°; C6-C7-C8-N9 151°; C7-C8-N9-H32 169°; C11-C12-C13-O14 -63°; C12-C13-O14-H39 -75°; hydrogen bond N9-H···O19 1.94 Å; hydrogen bond N21-H···O18 2.18 Å | 0.178

C1C[C@@H]2CC[C@@H]3[C@H](CNC4CCOCC4)CCS[C@H]3[C@H]2C1

1: C6-C7-C8-N9 -61°; C7-C8-N9-C10 179°; C8-N9-C10-C11 -76° | 0.000
2: C6-C7-C8-N9 -179°; C7-C8-N9-C10 174°; C8-N9-C10-C11 -176° | 0.008
3: C6-C7-C8-N9 -180°; C7-C8-N9-C10 -56°; C8-N9-C10-C11 -62° | 0.012
4: C6-C7-C8-N9 85°; C7-C8-N9-C10 173°; C8-N9-C10-C11 -175° | 0.041
5: C6-C7-C8-N9 179°; C7-C8-N9-C10 169°; C8-N9-C10-C11 49° | 0.071

COc1cccc(B(O)O)c1

1: C1-O2-C3-C4 -179°; C6-C7-B8-O9 179°; C7-B8-O9-H18 180°; C7-B8-O10-H19 0° | 0.000
2: C1-O2-C3-C4 0°; C6-C7-B8-O9 -180°; C7-B8-O9-H18 0°; C7-B8-O10-H19 -180° | 0.021
3: C1-O2-C3-C4 0°; C6-C7-B8-O9 177°; C7-B8-O9-H18 180°; C7-B8-O10-H19 -1° | 0.027